# Computed bonds broken and formed (isolated molecules, 298.15 K, bond dissociation enthalpies in kJ/mol, machine-learned potential, ±2 kJ/mol)

Cc1nc(C(C)(C)C)c[nH]1 + ClCl -> Cl + Cc1nc(C(C)(C)CCl)c[nH]1; broken H-C in Cc1nc(C(C)(C)C)c[nH]1 429.6, Cl-Cl in ClCl 242.0; formed H-Cl in Cl 431.1, C-Cl in Cc1nc(C(C)(C)CCl)c[nH]1 364.0; ΔH 671.6 - 795.1 = -123.5 kJ/mol

Cc1nc(Cl)c[nH]1 + ClCl -> Cl + Cc1nc(Cl)c(Cl)[nH]1; broken H-C in Cc1nc(Cl)c[nH]1 509.7, Cl-Cl in ClCl 242.0; formed H-Cl in Cl 431.1, C-Cl in Cc1nc(Cl)c(Cl)[nH]1 426.9; ΔH 751.7 - 858.0 = -106.3 kJ/mol